# Calculated tautomers (gas phase, 298.15 K, from a machine-learned potential, ±0.5 kcal/mol)

tautomer A: tautomer B | ΔH (A to B) (kcal/mol) | ΔG (A to B) (kcal/mol)
CC(=O)C1CC(C(N)=O)CO1: CC(O)=C1CC(C(N)=O)CO1 | 7.8 | 6.8
CC(=O)C1CC(C(N)=O)CO1: C=C(O)C1CC(=C(N)O)CO1 | 34.2 | 33.6
CC(=O)C1CC(C(N)=O)CO1: CC(O)=C1CC(C(=N)O)CO1 | 19.7 | 19.3
CC(=O)C1CC(C(N)=O)CO1: CC(O)=C1CC(=C(N)O)CO1 | 31.9 | 31.0